**Computed geometry (gas phase, Å, at the energy minimum)**

30
C13H16O
C -0.6910 0.1209 1.6151
H 0.3281 2.6089 -0.2327
H -1.3799 1.1595 -1.0896
H -0.6422 3.0016 1.1808
C 1.2795 0.1025 -3.0545
C 0.7129 -1.1630 -3.1534
C 0.4010 1.1242 1.3856
C 1.3527 -0.0961 -0.6387
H 2.4036 1.2668 0.6207
C -1.7679 0.3091 0.8439
C 1.5970 0.6276 -1.8059
C 0.4781 -1.9020 -1.9982
C -1.4489 -1.8284 2.6395
C 1.6386 0.4939 0.7138
H 0.4663 -1.5744 -4.1222
H 0.6175 -1.9516 0.1436
H 2.0326 -0.2770 1.3780
H -2.3698 -1.3599 2.9911
H 0.7321 1.5386 2.3402
H 0.0511 -2.8930 -2.0675
H 1.4787 0.6789 -3.9473
H -1.6426 -2.3228 1.6851
C 0.7967 -1.3722 -0.7535
C -0.3201 2.1862 0.5339
H 2.0438 1.6114 -1.7356
H -2.6409 -0.3240 0.8094
H -2.4225 2.1605 -0.0886
O -0.4211 -0.8650 2.5018
H -1.1016 -2.5528 3.3688
C -1.5618 1.4915 -0.0639
SMILES: COC1=CCC[C@@H]1Cc1ccccc1

18
C6H11B
C 1.3297 0.6820 -0.8076
H -0.6110 1.4828 -0.2464
C 0.8074 -0.0729 -3.1401
H -1.2027 -2.0468 2.8428
H 0.4997 -1.1452 1.2744
H 2.1953 0.2610 -0.2890
H -2.7559 -1.1916 3.3519
C 0.8446 -0.2992 -1.8280
C -1.8446 -1.1781 2.7671
H 0.4373 -0.8151 -3.8323
B -0.2020 -0.1808 1.1488
C 0.2475 0.9994 0.2290
H 0.6331 1.7502 0.9370
H -2.1831 0.6998 1.9313
H 0.4902 -1.2526 -1.4465
H 1.1517 0.8663 -3.5534
H 1.6668 1.5876 -1.3148
C -1.5039 -0.1469 1.9758
SMILES: C=CBCCC=C

20
C6H11NOSi
Si 0.6760 -0.1478 0.1243
C -3.4179 0.9018 -0.0811
H 1.0204 2.2619 0.5861
H 0.3327 -0.8528 -2.2146
H 0.8592 -2.5983 0.3495
H -1.8044 0.7566 -1.4767
H 1.1861 -1.8043 1.8903
C 0.9089 -0.0688 -1.7218
N -4.4162 1.3653 0.2739
H 0.6028 0.8935 -2.1332
C -2.1501 0.3586 -0.5311
H 1.2360 1.3052 2.0523
H 1.9587 -0.2159 -1.9791
O -1.9759 -1.0337 -0.3542
C 1.4259 1.3287 0.9787
H 2.4198 -1.8246 0.6324
H -1.5389 -0.0991 1.4908
C 1.3476 -1.7410 0.8136
C -1.1776 -0.1339 0.4654
H 2.5070 1.3487 0.8345
SMILES: C[Si](C)(C)[C@@H]1O[C@H]1C#N